Calculated forces (±9 meV/Å), one bond to hydrogen stretched or pressed. Atoms in the order of the SMILES, hydrogens last

molecule                      bond    relaxed length (Å)  length (Å)  force on H, away from its neighbour (meV/Å)  energy above the relaxed shape (meV)
CC(=O)/C=C\[C@H]1C[C@H]1CC#N  C8–H20  1.080               1.297       -4096                                        544